Electron affinities of radicals, computed (gas phase, 298.15 K, ±0.02 eV):

radical: anion, electron affinity (eV)
- CN(C)COc1cccc(C[NH])c1: CN(C)COc1cccc(C[NH-])c1, 1.115